Proton affinities, calculated (gas phase, 298.15 K, machine-learned potential, ±0.5 kcal/mol)

CCN1CCC(C(F)(F)F)C1

| ion formed | atom | proton affinity (kcal/mol) |
| --- | --- | --- |
| CC[NH+]1CCC(C(F)(F)F)C1 | N | 225.1 |

CC1CCCCN1

| ion formed | atom | proton affinity (kcal/mol) |
| --- | --- | --- |
| CC1CCCC[NH2+]1 | N | 229.7 |